# Enthalpies of isomers (calculated, isolated molecules, 298.15 K)

## C11H10O (±2 kJ/mol)

isomer,ΔH relative to the lowest isomer listed (kJ/mol)
O=CC1=C[C@@H]1Cc1ccccc1,0
C#C[C@@H]1O[C@H]1c1ccc(C)cc1,7
C#C[C@@H]1O[C@@H]1Cc1ccccc1,16
C=C[C@@H]1C=C1Oc1ccccc1,77
C#C/C=C(/c1ccco1)C1CC1,78
C#CC[C@@H]1C=C(c2ccco2)C1,88

## C12H14O4 (±3 kJ/mol)

isomer,ΔH relative to the lowest isomer listed (kJ/mol)
CC(C)c1cccc(C(=O)OCC(=O)O)c1,0
CCc1cccc(C(=O)OCOC(C)=O)c1,19
COC(=O)c1cccc(CCOC(C)=O)c1,29
CCCOC(=O)c1cccc(OC(C)=O)c1,32
COC(=O)CCc1cccc(OC(C)=O)c1,36
COC(=O)CCc1cccc(C(=O)OC)c1,38

## C12H17NO4S2 (±1.2 kJ/mol)

isomer,ΔH relative to the lowest isomer listed (kJ/mol)
CC(=O)[C@@H]1CCC[C@H](Sc2ccco2)[C@H]1S(N)(=O)=O,0
CC(=O)[C@@H]1CCC[C@@H](Sc2ccco2)[C@@H]1S(N)(=O)=O,0
CC(=O)[C@@H]1CCC[C@@H](Sc2ccco2)[C@H]1S(N)(=O)=O,8
CC(=O)[C@@H]1CCC[C@H](Sc2ccco2)[C@@H]1S(N)(=O)=O,16

## C8H15ClN4O3S (±1.1 kJ/mol)

isomer,ΔH relative to the lowest isomer listed (kJ/mol)
CN([C@@H](Cl)/C=N/O)[C@H]1N[C@@H](C(=O)O)[C@H](CN)S1,0
CN([C@@H](Cl)/C=N/O)[C@H]1N[C@@H](C(=O)O)[C@@H](CN)S1,5
CN([C@@H](Cl)/C=N\O)[C@H]1N[C@H](C(=O)O)[C@@H](CN)S1,7
CN([C@@H](Cl)/C=N\O)[C@H]1N[C@@H](C(=O)O)[C@H](CN)S1,10